Heats of reaction (calculated, gas phase, 298.15 K, from a machine-learned potential, ±0.03 eV):

| reaction | type | ΔH (eV) | ΔG (eV) |
| --- | --- | --- | --- |
| CC(C)CC(=O)C(=O)O + chlorine, ClCl = CC(C)(Cl)CC(=O)C(=O)O + hydrogen chloride, Cl | chlorination of a saturated carbon | -1.349 | -1.301 |
| Nc1ccc(N)s1 + chlorine, ClCl = Nc1cc(Cl)c(N)s1 + hydrogen chloride, Cl | chlorination of the aromatic ring | -1.282 | -1.280 |